Geometry (computed, isolated molecules, Å, at the energy minimum):

CCC(C)(C)c1ccccc1, C11H16:

27
CCC(C)(C)c1ccccc1
C 2.2156 -1.8935 1.6468
H 2.9760 -2.4179 2.2077
H -2.5878 -0.6271 0.3070
C -1.0844 -0.5973 -1.9295
C 0.0484 2.5069 0.1271
H 3.4657 -1.5603 -0.0680
C -2.1456 0.3468 0.0964
H 1.7418 -0.3837 -1.3414
H -0.8286 2.7367 0.7307
H -1.4432 -1.5985 -1.6900
C -0.2964 1.5954 -1.0424
H -2.0341 0.8792 1.0396
C 1.5067 -0.7446 -0.3492
H 0.4556 3.4512 -0.2314
H -0.9964 -0.8770 1.9154
H -2.8473 0.9055 -0.5239
H -1.8403 -0.0962 -2.5365
H -1.0563 2.0704 -1.6693
C 0.9548 -1.6933 2.1888
H 0.7265 -2.0593 3.1801
C -0.8196 0.2008 -0.6475
C 0.2289 -0.5330 0.1821
H 0.5863 1.4722 -1.6735
C -0.0260 -1.0190 1.4638
H -0.1804 -0.6971 -2.5292
H 0.7918 2.0451 0.7765
C 2.4883 -1.4123 0.3697

Rotational constants (GHz): 1.795, 0.780, 0.763

C=C(C)C/N=C(/Cc1ccc(N)cc1)OC, C13H18N2O:

34
C=C(C)C/N=C(/Cc1ccc(N)cc1)OC
C -1.2177 2.9568 -0.0074
H 0.7570 0.4714 1.1310
H 0.1399 -2.7108 -0.1516
H -0.5482 3.6039 4.3211
C -2.5724 -0.2247 -1.3112
C 2.0967 -3.1687 -0.8497
H 2.9832 -5.0992 -0.5284
C -0.1136 1.1268 -1.3640
C 0.7708 -2.4804 -1.0185
H -1.4705 4.7295 3.5229
H 0.8997 1.3577 -1.6877
C -0.9287 3.1402 2.3837
H 1.3979 -4.8884 0.2257
O -1.3818 -0.9891 -1.1572
H -1.6525 3.3402 -0.9224
C 0.1263 1.3513 1.1437
H -3.3880 -0.9201 -1.1423
H -2.6513 0.1792 -2.3203
N 0.8982 -1.0452 -1.1903
H -0.7968 1.4893 -2.1327
C -0.1729 -0.3708 -1.2524
C 1.9998 -4.6522 -0.6542
C 3.2604 -2.5198 -0.8673
H 0.3027 1.6165 3.2629
C -0.1251 1.9987 2.3449
C -0.4164 1.8190 -0.0527
H 0.2487 -2.9196 -1.8768
N -1.2353 3.7542 3.6012
H -2.1058 4.4918 1.2012
H 1.5117 -5.1260 -1.5084
C -1.4740 3.6129 1.1901
H 4.1912 -3.0558 -0.7392
H 3.2921 -1.4508 -1.0108
H -2.6251 0.5821 -0.5830

Rotational constants (GHz): 0.966, 0.240, 0.213

C=C(C)C/N=C(\Cc1ccc(N)cc1)OC, C13H18N2O:

34
C=C(C)C/N=C(\Cc1ccc(N)cc1)OC
C 1.3312 0.4205 0.8283
H 1.8661 -4.2435 -1.5775
H -0.6594 2.6661 4.4855
C 0.6138 2.2279 2.2778
H -1.3648 1.7029 0.0131
H 2.4405 0.7769 -0.9615
H -1.2423 1.1321 4.7297
H 0.3355 1.1888 -1.4708
H 3.0602 -0.5549 0.0008
H -3.0787 1.0507 -0.2345
C 1.4043 -1.0729 -1.1975
N -1.0029 1.8292 4.0444
H 1.9713 2.4580 0.6429
H -0.8481 -0.6809 3.1924
C 2.1463 -0.0723 -0.3444
H -2.1648 -1.5469 -2.3668
C -2.5329 -0.5218 -2.3958
N 0.4048 -0.8980 -1.9536
H 0.4760 -1.4927 1.2918
H 0.6443 3.2772 2.5419
H -0.1555 0.7205 -3.1035
C 0.5284 -0.4468 1.5669
H 0.2674 -3.4463 -1.4862
H 1.3268 -3.1201 -2.8610
C 1.3052 -3.3412 -1.7962
H -3.5490 -0.4972 -2.0073
O 1.9458 -2.3060 -1.0560
C -1.6292 0.3750 -1.6063
C -0.1901 0.4272 -2.0501
C -2.0466 1.0853 -0.5572
C -0.2211 0.0085 2.6415
C -0.1902 1.3548 3.0103
C 1.3611 1.7605 1.2037
H -2.5535 -0.2206 -3.4450

Rotational constants (GHz): 0.735, 0.368, 0.296